# Reaction energies (calculated, isolated molecules, 298.15 K, from a machine-learned potential, ±3 kJ/mol)

reaction: type, ΔH (kJ/mol), ΔG (kJ/mol)
- CP(C)C1=NCCO1 + ClCl (chlorine) → CP(C)C1=NCC(Cl)O1 + Cl (hydrogen chloride): chlorination of a saturated carbon, -136, -132